Geometry and vibrations of CS(=O)(=O)OCF, C2H5FO3S (calculated, isolated molecules, Å, at the energy minimum)

Harmonic vibrations (cm^-1): 70, 115, 214, 281, 296, 334, 410, 512, 539, 607, 720, 813, 988, 1001, 1060, 1108, 1181, 1221, 1309, 1369, 1433, 1453, 1468, 1470, 1529, 3073, 3111, 3179, 3190, 3193
Zero-point energy: 2.309 eV
Entropy at 298.15 K (vibrations below 60 cm^-1 counted as 60): 357.0 J/(mol K)
Rotational constants (GHz): 4.028, 1.733, 1.622

12
C2H5FO3S
C -1.0965 0.9648 0.7413
S -0.7861 -0.6808 0.2161
O -1.1319 -0.8102 -1.1586
O -1.2735 -1.5824 1.1929
O 0.8136 -0.7654 0.3415
C 1.5865 -0.3897 -0.7651
F 1.6696 0.9766 -0.8233
H -0.6011 1.6476 0.0591
H -0.7219 1.0736 1.7540
H -2.1749 1.0970 0.7132
H 1.1379 -0.7430 -1.6881
H 2.5783 -0.7882 -0.5831